Calculated electron affinities of radicals (gas phase, 298.15 K, ±0.5 kcal/mol)

radical          anion             electron affinity (kcal/mol)
COC(=O)[CH]OCSC  COC(=O)[CH-]OCSC  36.1